## Conformers (computed, gas phase, atoms numbered as in the SMILES, hydrogens last, from a machine-learned potential, ±0.1 kcal/mol)

### C#CN1CCNC[C@@H](NC(=O)[C@H]2NCCCO2)C1

conformer	shape	energy above the lowest (kcal/mol)
1	C7-C8-N9-C10 -82°; C8-N9-C10-O11 -3°; N9-C10-C12-N13 -158°; C10 on C12 axial	0.00
2	C7-C8-N9-C10 -149°; C8-N9-C10-O11 4°; N9-C10-C12-N13 -99°; C10 on C12 equatorial	0.81
3	C7-C8-N9-C10 -83°; C8-N9-C10-O11 1°; N9-C10-C12-N13 -101°; C10 on C12 equatorial	0.90
4	C7-C8-N9-C10 -143°; C8-N9-C10-O11 -6°; N9-C10-C12-N13 -165°; C10 on C12 equatorial	2.11
5	C7-C8-N9-C10 -139°; C8-N9-C10-O11 1°; N9-C10-C12-N13 30°; C10 on C12 equatorial	2.92

### CO[C@@H]1CC[C@@H](P(C)C)CO1

conformer	shape	energy above the lowest (kcal/mol)
1	C1-O2-C3-C4 -174°; C5-C6-P7-C8 -70°; O2 on C3 equatorial; P7 on C6 equatorial	0.00
2	C1-O2-C3-C4 -174°; C5-C6-P7-C8 -177°; O2 on C3 equatorial; P7 on C6 equatorial	1.15
3	C1-O2-C3-C4 60°; C5-C6-P7-C8 -67°; O2 on C3 equatorial; P7 on C6 equatorial	2.51
4	C1-O2-C3-C4 -172°; C5-C6-P7-C8 82°	2.79
5	C1-O2-C3-C4 -173°; C5-C6-P7-C8 -163°	2.80

### CO[C@@H]1CC[C@H](P(C)C)CO1

conformer	shape	energy above the lowest (kcal/mol)
1	C1-O2-C3-C4 -175°; C5-C6-P7-C8 58°; O2 on C3 axial; P7 on C6 equatorial	0.00
2	C1-O2-C3-C4 -174°; C5-C6-P7-C8 80°; O2 on C3 equatorial; P7 on C6 axial	2.35
3	C1-O2-C3-C4 -172°; C5-C6-P7-C8 179°	2.70
4	C1-O2-C3-C4 -172°; C5-C6-P7-C8 61°	3.59
5	C1-O2-C3-C4 -172°; C5-C6-P7-C8 -65°	4.00

### N#C[C@@H]1CS[C@@H](NCC2CCC2)[C@@H](C=O)C1

conformer	shape	energy above the lowest (kcal/mol)
1	S5-C6-N7-C8 -74°; C6-N7-C8-C9 173°; N7-C8-C9-C10 -171°; C6-C13-C14-O15 115°; C2 on C3 axial; N7 on C6 axial; C14 on C13 equatorial	0.00
2	S5-C6-N7-C8 -75°; C6-N7-C8-C9 177°; N7-C8-C9-C10 -170°; C6-C13-C14-O15 117°; C2 on C3 axial; N7 on C6 axial; C14 on C13 equatorial	0.32
3	S5-C6-N7-C8 -76°; C6-N7-C8-C9 -177°; N7-C8-C9-C10 72°; C6-C13-C14-O15 116°; C2 on C3 axial; N7 on C6 axial; C14 on C13 equatorial	0.52
4	S5-C6-N7-C8 -76°; C6-N7-C8-C9 173°; N7-C8-C9-C10 -52°; C6-C13-C14-O15 114°; C2 on C3 axial; N7 on C6 axial; C14 on C13 equatorial	0.98
5	S5-C6-N7-C8 -74°; C6-N7-C8-C9 175°; N7-C8-C9-C10 -55°; C6-C13-C14-O15 149°; C2 on C3 equatorial; N7 on C6 equatorial; C14 on C13 axial	1.85